# Proton affinities of C#Cc1cnc(F)cn1, calculated (gas phase, 298.15 K, ±0.5 kcal/mol)

ion formed	atom	proton affinity (kcal/mol)
C#Cc1cnc(F)c[nH+]1	N	204.4
C#Cc1c[nH+]c(F)cn1	N	198.0